Calculated positions (Å) and forces (eV/Å, ±0.009), a distorted molecule. Atoms in the order of the SMILES, hydrogens last

C#CC[C@H](CC=O)CCC

Energy above the relaxed shape: 0.382 eV

atom	x (Å)	y (Å)	z (Å)	Fx (eV/Å)	Fy (eV/Å)	Fz (eV/Å)
C1	-0.080	0.898	-2.996	0.915	0.279	2.322
C2	0.431	1.027	-1.878	-1.118	-0.395	-2.837
C3	1.050	1.104	-0.566	0.280	0.170	-0.014
C4	0.743	-0.131	0.303	2.868	-0.208	-1.094
C5	1.444	-1.367	-0.322	-0.514	0.521	0.732
C6	2.930	-1.379	-0.285	0.942	0.534	0.492
O7	3.584	-0.495	0.257	-0.360	-1.149	-0.687
C8	-0.663	-0.410	0.510	-3.508	-0.528	0.576
C9	-1.515	0.736	1.135	2.234	-0.025	1.347
C10	-2.932	0.341	1.483	-0.229	0.927	-0.307
H11	-0.579	0.818	-3.935	0.145	0.024	0.143
H12	2.145	1.274	-0.672	-0.753	-0.284	0.179
H13	0.642	1.972	-0.068	0.001	0.380	0.195
H14	1.246	0.066	1.230	0.189	0.064	0.693
H15	1.083	-2.255	0.181	0.037	-0.442	0.227
H16	1.137	-1.497	-1.338	-0.274	-0.037	-0.891
H17	3.424	-2.275	-0.780	-0.265	0.819	0.433
H18	-0.809	-1.316	1.165	0.259	0.734	-0.655
H19	-1.164	-0.619	-0.449	0.260	-0.311	0.090
H20	-0.922	1.047	2.063	-0.971	-0.210	-0.896
H21	-1.464	1.597	0.474	-0.297	0.103	-0.125
H22	-3.456	0.075	0.563	-0.093	-0.221	0.181
H23	-3.483	1.188	1.930	0.286	-0.361	-0.192
H24	-2.957	-0.470	2.193	-0.032	-0.383	0.089